Enthalpies of homolysis of Cc1cccc(S(=O)(=O)NCC#N)c1 (computed, isolated molecules, 298.15 K, from a machine-learned potential, ±2 kJ/mol)

bond,radicals formed,enthalpy of homolysis (kJ/mol)
C-H,Cc1cc[c]c(S(=O)(=O)NCC#N)c1 + [H] (hydrogen atom),480
C-H,Cc1[c]c(S(=O)(=O)NCC#N)ccc1 + [H] (hydrogen atom),477
C-H,Cc1[c]ccc(S(=O)(=O)NCC#N)c1 + [H] (hydrogen atom),474
C-H,Cc1c[c]cc(S(=O)(=O)NCC#N)c1 + [H] (hydrogen atom),473
C-C,[CH2]NS(=O)(=O)c1cccc(C)c1 + [C]#N,469
C-C,[CH3] (methyl radical) + N#CCNS(=O)(=O)c1c[c]ccc1,438
N-H,Cc1cccc(S(=O)(=O)[N]CC#N)c1 + [H] (hydrogen atom),432
C-H,[CH2]c1cccc(S(=O)(=O)NCC#N)c1 + [H] (hydrogen atom),378
C-S,Cc1c[c]ccc1 + N#CCN[S](=O)=O,365
C-H,Cc1cccc(S(=O)(=O)N[CH]C#N)c1 + [H] (hydrogen atom),364
C-N,Cc1cccc(S([NH])(=O)=O)c1 + [CH2]C#N,330
N-S,Cc1cccc([S](=O)=O)c1 + N#CC[NH],310